## Vibrations of Nc1ccc(N[C@H]2CC[C@H](/C=N\O)[C@H](OC(F)(F)F)O2)c(Cl)c1, C13H15ClF3N3O3 (calculated, gas phase, harmonic)

Vibrational wavenumbers, cm⁻¹: 22, 24, 31, 38, 42, 69, 87, 116, 136, 154, 156, 177, 188, 212, 228, 256, 272, 287, 325, 339, 361, 394, 417, 427, 436, 443, 456, 468, 497, 529, 535, 547, 579, 587, 600, 635, 638, 676, 694, 707, 714, 717, 747, 811, 821, 834, 866, 869, 880, 906, 922, 932, 941, 968, 982, 1021, 1056, 1070, 1092, 1117, 1122, 1146, 1167, 1172, 1203, 1208, 1220, 1246, 1266, 1273, 1297, 1307, 1311, 1327, 1335, 1340, 1346, 1353, 1373, 1385, 1388, 1416, 1421, 1429, 1467, 1486, 1503, 1521, 1564, 1633, 1660, 1679, 1706, 3033, 3042, 3056, 3063, 3095, 3109, 3136, 3179, 3181, 3193, 3223, 3558, 3582, 3658, 3844
Zero-point energy: 180.5 kcal/mol
Entropy at 298.15 K (vibrations below 60 cm^-1 counted as 60): 637.3 J/(mol K)
Rotational constants (GHz): 0.383, 0.136, 0.110